Relaxed molecules, calculated positions (Å). Atoms in the order of the SMILES, hydrogens last

atom x y z
C1 -0.410 -4.204 0.522
C2 0.933 -4.037 0.561
O3 1.256 -2.720 0.458
C4 0.084 -2.033 0.350
C5 0.191 -0.599 0.229
C6 1.331 0.162 0.197
C7 1.061 1.551 0.075
C8 -0.277 1.825 0.015
C9 -0.921 3.145 -0.128
C10 -0.673 3.986 -1.305
O11 -0.041 4.262 -0.053
S12 -1.219 0.387 0.112
C13 -0.969 -2.896 0.383
H14 -0.937 -5.140 0.583
H15 1.761 -4.716 0.654
H16 2.318 -0.267 0.268
H17 1.809 2.327 0.049
H18 -1.860 3.279 0.397
H19 -1.416 4.712 -1.610
H20 -0.012 3.609 -2.074
H21 -2.009 -2.631 0.317

SMILES: c1coc(-c2ccc([C@@H]3CO3)s2)c1

---

atom x y z
C1 1.774 -2.069 1.565
C2 0.365 -2.206 2.076
O3 -0.023 -3.217 2.620
C4 -0.558 -1.008 1.904
C5 -0.425 -0.304 0.578
C6 0.185 0.892 0.533
C7 0.465 1.800 -0.652
C8 1.036 3.110 -0.105
C9 -0.811 2.133 -1.432
C10 1.513 1.180 -1.581
C11 -0.982 -1.004 -0.609
C12 -1.421 -2.450 -0.562
C13 -2.450 -1.367 -0.652
H14 2.374 -2.899 1.925
H15 1.756 -2.073 0.474
H16 2.207 -1.116 1.868
H17 -0.308 -0.307 2.704
H18 -1.574 -1.361 2.087
H19 0.537 1.279 1.485
H20 1.258 3.801 -0.920
H21 1.958 2.932 0.451
H22 0.323 3.593 0.565
H23 -1.545 2.600 -0.776
H24 -1.271 1.252 -1.872
H25 -0.579 2.832 -2.237
H26 1.745 1.868 -2.397
H27 1.173 0.243 -2.019
H28 2.435 0.978 -1.036
H29 -0.577 -0.695 -1.559
H30 -1.231 -3.043 -1.444
H31 -1.345 -2.990 0.368
H32 -2.971 -1.221 -1.586
H33 -3.033 -1.160 0.233

SMILES: CC(=O)C/C(=C/C(C)(C)C)C1CC1

---

atom x y z
N1 0.116 2.533 -1.252
C2 0.780 2.490 0.049
C3 0.447 1.202 0.741
C4 1.377 0.632 1.771
C5 1.251 -0.025 0.417
C6 0.620 -1.356 0.286
C7 -0.633 -1.519 -0.116
O8 -1.174 -2.799 -0.167
C9 -2.315 -2.916 -0.867
F10 -2.692 -4.178 -0.828
F11 -2.166 -2.554 -2.143
F12 -3.298 -2.163 -0.366
H13 0.480 1.800 -1.847
H14 0.299 3.411 -1.720
H15 1.873 2.587 -0.008
H16 0.415 3.330 0.641
H17 -0.610 1.050 0.917
H18 0.936 0.118 2.612
H19 2.290 1.168 1.983
H20 2.100 0.139 -0.238
H21 1.206 -2.236 0.525
H22 -1.300 -0.714 -0.389

SMILES: NC[C@@H]1C[C@H]1/C=C/OC(F)(F)F

---

atom x y z
O1 0.349 -4.124 -0.427
C2 1.478 -3.864 -0.093
O3 2.431 -4.810 0.046
C4 2.002 -2.523 0.216
C5 1.198 -1.451 0.135
C6 1.641 -0.107 0.420
C7 0.870 0.999 0.352
C8 -0.528 1.040 -0.012
C9 -1.193 2.195 -0.042
O10 -2.528 2.203 -0.391
C11 -3.124 3.415 -0.398
F12 -4.381 3.246 -0.749
F13 -2.545 4.254 -1.256
F14 -3.086 3.997 0.801
H15 2.008 -5.650 -0.172
H16 3.041 -2.444 0.502
H17 0.171 -1.625 -0.160
H18 2.679 0.009 0.709
H19 1.330 1.951 0.592
H20 -1.058 0.132 -0.265
H21 -0.755 3.155 0.193

SMILES: O=C(O)/C=C/C=C\C=C\OC(F)(F)F

---

atom x y z
C1 -3.885 0.466 -0.420
C2 -2.811 -0.269 -0.144
C3 -1.416 0.274 -0.064
N4 -1.400 1.685 0.134
O5 -0.786 -0.478 1.003
C6 0.556 -0.461 1.044
C7 1.410 0.129 0.198
S8 3.139 -0.005 0.564
C9 3.586 -0.950 -0.899
O10 3.276 -0.926 1.715
H11 -3.804 1.528 -0.603
H12 -4.862 0.011 -0.476
H13 -2.891 -1.335 0.025
H14 -0.870 0.038 -0.981
H15 -0.460 2.041 0.223
H16 -1.915 1.926 0.970
H17 0.950 -1.013 1.887
H18 1.153 0.731 -0.662
H19 3.050 -1.896 -0.863
H20 3.322 -0.381 -1.789
H21 4.661 -1.111 -0.862

SMILES: C=C[C@@H](N)O/C=C/[S@](C)=O

---

atom x y z
C1 0.767 2.696 1.194
C2 0.773 1.634 0.378
C3 -0.148 0.531 0.565
C4 -0.250 -0.574 -0.199
C5 0.580 -0.846 -1.410
F6 1.581 -1.763 -1.102
C7 -1.255 -1.584 0.222
O8 -1.928 -1.526 1.220
O9 -1.349 -2.604 -0.655
H10 0.067 2.763 2.015
H11 1.460 3.513 1.059
H12 1.489 1.589 -0.431
H13 -0.819 0.597 1.414
H14 -0.020 -1.279 -2.206
H15 1.064 0.057 -1.772
H16 -2.012 -3.205 -0.292

SMILES: C=C/C=C(\CF)C(=O)O